Isomers (computed, gas phase, 298.15 K)

**C15H21BrO2S (±1.2 kJ/mol)**

{"isomer": "CC(C)(CBr)[C@@H]1CCCC[C@H]1OC(=O)c1ccsc1", "relative_enthalpy_kj_per_mol": 0}
{"isomer": "CC(C)(CBr)[C@@H]1CCCC[C@@H]1OC(=O)c1ccsc1", "relative_enthalpy_kj_per_mol": 2}

**C12H12FNO3 (±1.1 kJ/mol)**

{"isomer": "CC(=O)N/C=C\\C(=O)OCc1ccc(F)cc1", "relative_enthalpy_kj_per_mol": 0}
{"isomer": "CC(=O)N/C=C/C(=O)OCc1ccc(F)cc1", "relative_enthalpy_kj_per_mol": 22}

**C13H24N2S (±1.1 kJ/mol)**

{"isomer": "C1CC[C@@H]2CCCC[C@@H]3NCN[C@H]3[C@H]2SC1", "relative_enthalpy_kj_per_mol": 0}
{"isomer": "C1CC[C@@H]2CCCC[C@@H]3NCN[C@H]3[C@@H]2SC1", "relative_enthalpy_kj_per_mol": 1}
{"isomer": "C1CC[C@@H]2CCCC[C@@H]3NCN[C@@H]3[C@@H]2SC1", "relative_enthalpy_kj_per_mol": 4}
{"isomer": "C1CC[C@@H]2CCCC[C@@H]3NCN[C@@H]3[C@H]2SC1", "relative_enthalpy_kj_per_mol": 9}

**C5H10O2S (±0.8 kJ/mol)**

{"isomer": "CO[C@@H]1CO[C@@H](S)C1", "relative_enthalpy_kj_per_mol": 0}
{"isomer": "CO[C@@H]1CO[C@H](S)C1", "relative_enthalpy_kj_per_mol": 1}

**C12H22O (±1 kJ/mol)**

{"isomer": "OCC[C@@H]1CC[C@H]2CCC[C@H]2CC1", "relative_enthalpy_kj_per_mol": 0}
{"isomer": "OCCC1CC[C@@H]2CCC[C@H]2CC1", "relative_enthalpy_kj_per_mol": 4}
{"isomer": "OCC[C@H]1CC[C@H]2CCC[C@H]2CC1", "relative_enthalpy_kj_per_mol": 7}

**C9H10N2O3 (±3 kJ/mol)**

{"isomer": "NCC(=O)OC(=O)Cc1ccncc1", "relative_enthalpy_kj_per_mol": 0}
{"isomer": "CCC(=O)Nc1cccc([N+](=O)[O-])c1", "relative_enthalpy_kj_per_mol": 213}
{"isomer": "CC(=N)OCc1ccc([N+](=O)[O-])cc1", "relative_enthalpy_kj_per_mol": 284}
{"isomer": "CCc1ccc(/C=N/O)c([N+](=O)[O-])c1", "relative_enthalpy_kj_per_mol": 417}
{"isomer": "O=N[C@@H](CCc1ccccc1)[N+](=O)[O-]", "relative_enthalpy_kj_per_mol": 490}